Conformers (computed, gas phase, atoms numbered as in the SMILES, hydrogens last, machine-learned potential, ±0.4 kJ/mol)

**CC(=O)NCNc1ncsc1[C@@H](Br)N[C@H]1CCC[C@H]1OC(C)=O**

conformer,shape,energy above the lowest (kJ/mol)
1,C1-C2-N4-C5 -172°; C2-N4-C5-N6 87°; N4-C5-N6-C7 75°; C5-N6-C7-N8 -18°; S10-C11-C12-Br13 3°,0.0
2,C1-C2-N4-C5 -169°; C2-N4-C5-N6 58°; N4-C5-N6-C7 55°; C5-N6-C7-N8 54°; S10-C11-C12-Br13 -53°,0.3
3,C1-C2-N4-C5 170°; C2-N4-C5-N6 -71°; N4-C5-N6-C7 -61°; C5-N6-C7-N8 -17°; S10-C11-C12-Br13 135°,8.6
4,C1-C2-N4-C5 168°; C2-N4-C5-N6 -71°; N4-C5-N6-C7 -64°; C5-N6-C7-N8 -31°; S10-C11-C12-Br13 101°,9.4
5,C1-C2-N4-C5 -171°; C2-N4-C5-N6 68°; N4-C5-N6-C7 64°; C5-N6-C7-N8 11°; S10-C11-C12-Br13 -100°,27.9

**NCCN(C=O)CC1CC1**

conformer,shape,energy above the lowest (kJ/mol)
1,H11-N1-C2-C3 -50°; N1-C2-C3-N4 -47°; C2-C3-N4-C5 96°; C3-N4-C5-O6 6°; C3-N4-C7-C8 -66°,0.0
2,H11-N1-C2-C3 -72°; N1-C2-C3-N4 177°; C2-C3-N4-C5 -82°; C3-N4-C5-O6 2°; C3-N4-C7-C8 -69°,1.3
3,H11-N1-C2-C3 62°; N1-C2-C3-N4 -51°; C2-C3-N4-C5 100°; C3-N4-C5-O6 -2°; C3-N4-C7-C8 83°,1.5
4,H11-N1-C2-C3 -172°; N1-C2-C3-N4 -177°; C2-C3-N4-C5 80°; C3-N4-C5-O6 0°; C3-N4-C7-C8 66°,2.9
5,H11-N1-C2-C3 -173°; N1-C2-C3-N4 -58°; C2-C3-N4-C5 -86°; C3-N4-C5-O6 -179°; C3-N4-C7-C8 80°,3.9